Electron affinities of radicals (calculated, gas phase, 298.15 K, from a machine-learned potential, ±2 kJ/mol):

radical: anion; electron affinity (kJ/mol)
- [C]#Cc1c(C#N)cccc1SC: [C-]#Cc1c(C#N)cccc1SC; 367.9